Geometry, calculated (isolated molecules, Å, at the energy minimum):

CC(C)(C)[P@H]CC(=O)O, C6H13O2P:

Rotational constants (GHz): 2.127, 0.933, 0.852

22
CC(C)(C)[P@H]CC(=O)O C6H13O2P
H -1.91 1.64 -1.84
H -3.55 0.38 0.89
C 0.05 -1.15 1.03
H 0.87 1.46 0.91
O -3.11 0.46 0.04
H 0.73 -1.48 1.82
H 2.50 -1.82 0.19
P -0.17 0.03 -1.57
H -0.67 -0.47 1.50
C 1.56 0.76 0.45
H 2.11 1.28 -0.34
H 2.29 0.46 1.22
O -1.78 1.72 1.32
C 0.84 -0.47 -0.08
H 2.50 -1.01 -1.39
H -1.17 -0.98 -1.47
C 1.87 -1.47 -0.63
C -1.24 1.45 -1.01
H -0.48 -2.02 0.66
H -0.59 2.31 -0.87
C -2.04 1.26 0.24
H 1.38 -2.34 -1.07

COC(=O)c1cc(O)ccn1, C7H7NO3:

Rotational constants (GHz): 2.753, 0.667, 0.539

18
COC(=O)c1cc(O)ccn1 C7H7NO3
C -0.03 -0.90 1.10
H 0.47 -1.65 3.55
C 0.12 1.76 -2.15
C -1.11 1.24 -1.77
H 2.13 -2.14 3.10
O -1.07 -1.39 1.48
H -2.98 1.17 -2.09
H 0.18 2.44 -2.99
C 1.25 1.39 -1.44
H 2.21 1.78 -1.72
N 1.23 0.55 -0.40
O -2.21 1.60 -2.46
O 1.15 -1.13 1.66
H -2.07 -0.09 -0.34
C 0.05 0.06 -0.05
H 0.71 -3.01 2.44
C -1.15 0.36 -0.69
C 1.11 -2.05 2.76

O=C(O)[C@]12COCC[C@]13C[C@H](Cl)C[C@H]3CO2, C11H15ClO4:

Rotational constants (GHz): 0.714, 0.397, 0.347

31
O=C(O)[C@]12COCC[C@]13C[C@H](Cl)C[C@H]3CO2 C11H15ClO4
H 0.34 -2.62 -1.83
H 2.94 -1.07 -1.20
H -2.24 1.74 -0.21
C -0.49 -0.05 1.67
H -0.83 0.79 -2.41
H -0.59 -1.10 1.94
H 2.30 2.68 0.10
O 2.67 0.86 -0.66
H -1.60 -1.23 -0.26
C -0.03 0.11 0.22
C 0.91 -0.85 -0.51
H 2.75 -0.81 0.55
C 1.95 1.66 0.25
C 0.78 -2.31 -0.05
H 0.29 1.88 -1.04
O 0.43 -3.16 -1.02
C -1.89 0.63 1.63
O 1.01 -2.66 1.07
C -0.88 -0.21 -1.96
C 0.46 1.55 -0.01
O 0.47 -0.75 -1.89
C -2.33 0.72 0.14
H -1.46 -0.86 -2.61
H 0.16 0.43 2.40
H -0.07 2.24 0.65
C 2.40 -0.50 -0.44
H 2.19 1.36 1.28
C -1.33 -0.20 -0.52
H -3.37 0.41 0.02
H -1.88 1.61 2.10
Cl -3.07 -0.31 2.61

O=C(O)[C@]12COCC[C@]13C[C@@H](Cl)C[C@H]3CO2, C11H15ClO4:

Rotational constants (GHz): 0.751, 0.388, 0.345

31
O=C(O)[C@]12COCC[C@]13C[C@@H](Cl)C[C@H]3CO2 C11H15ClO4
H -3.19 -0.79 0.89
H 0.30 -0.22 2.29
H -1.43 -0.71 -2.14
O 2.18 -1.45 1.57
H 1.54 2.41 -0.00
C -2.36 -0.14 0.62
H 2.88 0.47 -0.06
C -0.97 -1.35 -1.39
C -0.26 1.42 -0.68
H -1.96 -0.07 2.77
O 1.91 1.29 -1.69
O 1.60 -2.96 0.04
C 2.29 0.17 -0.94
H -0.95 2.10 -0.18
C -0.17 0.53 1.65
H -0.69 1.17 -1.65
C 1.11 -0.65 -0.44
H -1.30 -2.37 -1.55
C 1.68 -1.72 0.51
H 1.18 -2.88 -0.84
C -1.72 0.50 1.88
H -0.92 -1.69 0.70
O 0.47 -1.31 -1.56
H 2.91 -0.45 -1.59
H -2.73 0.63 -0.05
C 1.05 2.13 -0.94
H 0.90 3.03 -1.54
Cl -2.39 2.13 2.20
C -1.17 -0.86 0.03
H 0.25 1.50 1.91
C -0.04 0.16 0.18

O=C(O)[C@]12COCC[C@@]13C[C@H](Cl)C[C@@H]3CO2, C11H15ClO4:

Rotational constants (GHz): 0.918, 0.379, 0.325

31
O=C(O)[C@]12COCC[C@@]13C[C@H](Cl)C[C@@H]3CO2 C11H15ClO4
Cl 0.16 -3.88 0.18
H 0.56 -0.90 2.14
H 2.53 -0.11 -2.11
H 1.90 0.94 1.43
H 0.65 -1.71 -1.36
H 0.11 -0.19 -2.08
O 2.25 1.21 -0.62
H 2.65 -0.81 -0.50
H -1.38 -0.42 1.66
C 0.55 -1.27 1.12
H 1.54 -1.65 0.89
C -1.76 -1.86 0.26
H -2.67 -2.27 0.68
C -0.02 -0.24 0.11
H -2.94 1.12 1.14
H -0.79 -2.78 1.98
H 1.82 2.60 0.78
C 0.61 -0.63 -1.23
H -1.72 -2.09 -0.81
C 1.58 1.56 0.59
O 0.36 3.35 -0.94
O -0.73 1.78 -2.06
H 0.10 3.83 -1.73
C -0.50 -2.43 0.99
O -0.99 1.75 0.99
C -0.10 2.10 -1.09
C -2.11 0.96 0.46
C 0.13 1.30 0.22
C 2.07 -0.13 -1.12
H -2.37 1.29 -0.54
C -1.48 -0.41 0.57

O=[N+]([O-])[C@H]1CCC[C@@H](OS(=O)(=O)O)C1, C6H11NO6S:

Rotational constants (GHz): 1.320, 0.305, 0.276

25
O=[N+]([O-])[C@H]1CCC[C@@H](OS(=O)(=O)O)C1 C6H11NO6S
S 3.31 -0.14 0.30
H 1.08 0.48 -0.86
O 3.33 1.27 0.16
O -2.95 -2.10 0.09
C 0.74 0.05 0.09
C -0.29 -1.04 -0.15
H -1.38 -0.02 -1.72
O 3.43 -0.70 -1.17
O -2.97 -1.70 -2.05
H 1.00 1.90 1.14
O 1.88 -0.62 0.72
O 4.21 -0.84 1.13
C -2.11 0.67 0.20
N -2.58 -1.49 -0.91
C 0.23 1.14 1.01
H -0.82 2.23 -0.53
C -1.05 1.74 0.42
C -1.55 -0.41 -0.72
H -2.39 0.21 1.15
H 0.11 -1.79 -0.83
H -1.44 2.51 1.09
H -3.01 1.09 -0.24
H 0.02 0.70 1.98
H -0.52 -1.52 0.80
H 3.71 -1.62 -1.13